Bonds broken and formed, calculated (isolated molecules, 298.15 K, bond dissociation enthalpies in kcal/mol, ±0.5 kcal/mol)

O=C1CC(=O)NC(=O)N1 + CCl -> C + O=C1CC(=O)N(Cl)C(=O)N1
Broken: H-N in O=C1CC(=O)NC(=O)N1 120.6, C-Cl in CCl 83.6
Formed: H-C in C 104.7, N-Cl in O=C1CC(=O)N(Cl)C(=O)N1 68.9
ΔH = 204.2 - 173.6 = 30.6 kcal/mol

C=C(C)C1CC1=O + C -> CC + C=CC1CC1=O
Broken: C-C in C=C(C)C1CC1=O 97.9, C-H in C 104.7
Formed: C-C in CC 90.0, C-H in C=CC1CC1=O 106.0
ΔH = 202.6 - 196.0 = 6.6 kcal/mol

CC(=O)NC1CC1=O + C -> CC(C)=O + NC1CC1=O
Broken: C-N in CC(=O)NC1CC1=O 88.8, C-H in C 104.7
Formed: C-C in CC(C)=O 84.2, N-H in NC1CC1=O 94.4
ΔH = 193.5 - 178.6 = 14.9 kcal/mol

COC(=O)C1CC1=O + C -> COC + O=CC1CC1=O
Broken: O-C in COC(=O)C1CC1=O 100.3, C-H in C 104.7
Formed: O-C in COC 83.5, C-H in O=CC1CC1=O 90.0
ΔH = 205.0 - 173.5 = 31.5 kcal/mol

N#CCC1CC1=O + OO -> O=C1CC1CO + N#CO
Broken: C-C in N#CCC1CC1=O 115.9, O-O in OO 50.1
Formed: C-O in O=C1CC1CO 91.0, C-O in N#CO 117.6
ΔH = 166.0 - 208.6 = -42.6 kcal/mol